**Geometry (computed, gas phase, Å, at the energy minimum)**

31
C12H13NO5
O -2.58 2.45 -0.02
O 0.53 -1.37 -3.07
C -2.18 2.30 1.10
H 0.17 -1.28 -1.10
O 2.41 -2.37 -2.37
C -0.79 1.11 2.84
C 0.13 -0.65 0.86
C 1.40 -2.54 -0.13
C -0.77 0.37 0.54
C 0.58 -0.78 2.18
O 1.93 -2.98 0.88
H -1.12 0.50 -0.48
H -3.06 4.76 1.05
H 2.06 -0.08 -4.66
H 3.43 -0.32 -3.54
C 0.11 0.10 3.15
H -3.71 4.62 2.71
H -4.41 3.66 1.38
H 2.26 -4.08 -1.30
N 0.54 -1.48 -0.19
H 1.27 -1.57 2.43
H -1.15 1.79 3.59
H 0.71 -3.48 -1.96
H 3.08 -1.53 -4.77
C 1.64 -3.21 -1.48
C -1.22 1.24 1.52
C -3.50 4.10 1.78
C 2.63 -0.81 -4.10
O -2.57 3.07 2.13
C 1.72 -1.52 -3.14
H 0.46 -0.02 4.17
SMILES: COC(=O)c1cccc(NC(=O)COC(C)=O)c1

40
C12H22N4O2
H 2.49 0.44 0.19
H -2.05 2.75 0.47
C -4.13 1.43 1.79
H -4.85 1.33 2.60
H -2.90 2.93 2.77
N 0.57 -0.26 -2.29
H 4.48 -4.06 -0.89
N -4.04 0.16 1.09
C 1.86 0.30 -1.88
C -0.41 2.38 1.74
C -2.79 1.94 2.33
C 3.49 -2.26 -1.43
H 5.13 -3.27 -2.32
H -4.53 2.17 1.09
H -1.29 -0.09 1.25
N 3.40 -1.21 -0.58
O 0.04 3.51 1.74
H 1.07 -2.14 -0.23
H -3.82 -0.58 1.75
N -0.65 0.72 -0.54
H 4.16 -1.05 0.05
H 5.51 -2.63 -0.72
H -3.38 0.88 -0.74
C 4.74 -3.09 -1.32
C 0.95 -1.07 -0.08
H 1.75 1.38 -1.75
C -1.65 0.63 0.51
C -3.04 0.18 0.04
H 0.71 -0.89 0.97
C 2.23 -0.34 -0.52
H 2.61 0.11 -2.64
H -2.43 1.26 3.11
H -2.98 -0.80 -0.42
H -0.91 -1.29 -1.22
H 0.77 -1.16 -2.72
C -0.12 -0.55 -1.04
C -1.75 1.99 1.20
O 2.61 -2.53 -2.24
H -1.02 1.23 -1.34
H 0.16 1.56 2.21
SMILES: CC(=O)N[C@H]1CN[C@H](N[C@@H]2CNCC[C@H]2C=O)C1